Conformers, computed (gas phase, atoms numbered as in the SMILES, hydrogens last, ±0.4 kJ/mol):

**CN[C@]1(SC)C[C@@](Cl)(NC(C)=O)C[C@@H]1N**

conformer	shape	ΔE (kJ/mol)
1	C1-N2-C3-S4 74°; N2-C3-S4-C5 57°; C6-C7-N9-C10 -55°; C7-N9-C10-C11 -172°; C13-C14-N15-H32 -33°; hydrogen bond N2-H···N15 2.17 Å	0.0
2	C1-N2-C3-S4 57°; N2-C3-S4-C5 41°; C6-C7-N9-C10 177°; C7-N9-C10-C11 167°; C13-C14-N15-H32 144°	0.2
3	C1-N2-C3-S4 64°; N2-C3-S4-C5 165°; C6-C7-N9-C10 64°; C7-N9-C10-C11 179°; C13-C14-N15-H32 87°	1.5
4	C1-N2-C3-S4 63°; N2-C3-S4-C5 -173°; C6-C7-N9-C10 -58°; C7-N9-C10-C11 -169°; C13-C14-N15-H32 86°	3.7
5	C1-N2-C3-S4 -47°; N2-C3-S4-C5 -67°; C6-C7-N9-C10 -53°; C7-N9-C10-C11 -171°; C13-C14-N15-H32 -161°	4.6

**O=C(CO)Nc1cccc(C(F)(F)F)c1**

conformer	shape	ΔE (kJ/mol)
1	O1-C2-C3-O4 -179°; C2-C3-O4-H18 -179°; O1-C2-N5-C6 1°; C2-N5-C6-C7 -1°; C9-C10-C11-F12 -29°; hydrogen bond N5-H···O4 2.02 Å	0.0
2	O1-C2-C3-O4 -171°; C2-C3-O4-H18 93°; O1-C2-N5-C6 -1°; C2-N5-C6-C7 4°; C9-C10-C11-F12 153°; hydrogen bond N5-H···O4 2.11 Å	0.9
3	O1-C2-C3-O4 173°; C2-C3-O4-H18 -98°; O1-C2-N5-C6 1°; C2-N5-C6-C7 176°; C9-C10-C11-F12 -110°; hydrogen bond N5-H···O4 2.10 Å	2.0
4	O1-C2-C3-O4 -2°; C2-C3-O4-H18 2°; O1-C2-N5-C6 0°; C2-N5-C6-C7 -3°; C9-C10-C11-F12 -27°; hydrogen bond O4-H···O1 1.99 Å	2.0
5	O1-C2-C3-O4 -13°; C2-C3-O4-H18 13°; O1-C2-N5-C6 171°; C2-N5-C6-C7 -131°; C9-C10-C11-F12 -154°; hydrogen bond O4-H···O1 2.00 Å	14.7

**CSCc1ccc(N)cc1**

conformer	shape	ΔE (kJ/mol)
1	C1-S2-C3-C4 -60°; S2-C3-C4-C5 -71°; C6-C7-N8-H18 -157°	0.0
2	C1-S2-C3-C4 -60°; S2-C3-C4-C5 -70°; C6-C7-N8-H18 27°	0.0
3	C1-S2-C3-C4 180°; S2-C3-C4-C5 -89°; C6-C7-N8-H18 156°	4.2

**COCCC(=O)OC(=O)COC(F)(F)F**

conformer	shape	ΔE (kJ/mol)
1	C1-O2-C3-C4 179°; O2-C3-C4-C5 -61°; C3-C4-C5-O6 142°; C4-C5-O7-C8 174°; C5-O7-C8-O9 135°	0.0
2	C1-O2-C3-C4 177°; O2-C3-C4-C5 -64°; C3-C4-C5-O6 122°; C4-C5-O7-C8 171°; C5-O7-C8-O9 133°	2.6
3	C1-O2-C3-C4 -180°; O2-C3-C4-C5 -180°; C3-C4-C5-O6 -5°; C4-C5-O7-C8 164°; C5-O7-C8-O9 133°	3.2
4	C1-O2-C3-C4 -179°; O2-C3-C4-C5 50°; C3-C4-C5-O6 -127°; C4-C5-O7-C8 -160°; C5-O7-C8-O9 -154°	5.4
5	C1-O2-C3-C4 180°; O2-C3-C4-C5 -180°; C3-C4-C5-O6 -109°; C4-C5-O7-C8 -164°; C5-O7-C8-O9 -134°	5.9

**CO[C@H]1C[C@H]([C@](C)(CCO)CS(N)(=O)=O)CC[C@H](SC)S1**

conformer	shape	ΔE (kJ/mol)
1	C1-O2-C3-C4 162°; C4-C5-C6-C7 167°; C5-C6-C8-C9 57°; C6-C8-C9-O10 178°; C8-C9-O10-H36 66°	0.0
2	C1-O2-C3-C4 163°; C4-C5-C6-C7 -165°; C5-C6-C8-C9 -59°; C6-C8-C9-O10 -57°; C8-C9-O10-H36 -49°; hydrogen bond O10-H···O15 2.10 Å	3.5
3	C1-O2-C3-C4 163°; C4-C5-C6-C7 178°; C5-C6-C8-C9 50°; C6-C8-C9-O10 171°; C8-C9-O10-H36 66°	8.3
4	C1-O2-C3-C4 162°; C4-C5-C6-C7 -70°; C5-C6-C8-C9 -54°; C6-C8-C9-O10 85°; C8-C9-O10-H36 171°	10.6
5	C1-O2-C3-C4 163°; C4-C5-C6-C7 48°; C5-C6-C8-C9 170°; C6-C8-C9-O10 66°; C8-C9-O10-H36 69°	11.7

**CO[C@H]1C[C@H]([C@@](C)(CCO)CS(N)(=O)=O)CC[C@H](SC)S1**

conformer	shape	ΔE (kJ/mol)
1	C1-O2-C3-C4 161°; C4-C5-C6-C7 -72°; C5-C6-C8-C9 160°; C6-C8-C9-O10 57°; C8-C9-O10-H36 172°	0.0
2	C1-O2-C3-C4 167°; C4-C5-C6-C7 27°; C5-C6-C8-C9 56°; C6-C8-C9-O10 56°; C8-C9-O10-H36 49°; hydrogen bond O10-H···O14 2.02 Å	7.5
3	C1-O2-C3-C4 167°; C4-C5-C6-C7 -171°; C5-C6-C8-C9 -167°; C6-C8-C9-O10 85°; C8-C9-O10-H36 -174°	10.2
4	C1-O2-C3-C4 66°; C4-C5-C6-C7 -68°; C5-C6-C8-C9 166°; C6-C8-C9-O10 170°; C8-C9-O10-H36 66°	15.4
5	C1-O2-C3-C4 164°; C4-C5-C6-C7 59°; C5-C6-C8-C9 -63°; C6-C8-C9-O10 75°; C8-C9-O10-H36 80°	17.5